## Vibrations (calculated, isolated molecules, harmonic)

### Cc1cccc(C(=O)OCS(C)(=O)=O)c1, C10H12O4S

Frequencies (harmonic, cm-1): 19, 22, 38, 39, 84, 130, 154, 211, 211, 219, 244, 279, 323, 340, 377, 427, 434, 457, 488, 505, 525, 554, 680, 692, 701, 754, 764, 815, 828, 898, 918, 954, 956, 970, 1006, 1010, 1017, 1018, 1043, 1068, 1114, 1135, 1184, 1185, 1230, 1280, 1305, 1325, 1346, 1351, 1365, 1390, 1420, 1445, 1453, 1458, 1463, 1498, 1505, 1528, 1638, 1655, 1782, 3042, 3065, 3092, 3111, 3133, 3169, 3170, 3177, 3186, 3199, 3204, 3216
Zero-point energy: 5.703 eV
Entropy at 298.15 K (vibrations below 60 cm^-1 counted as 60): 516.4 J/(mol K)
Rotational constants (GHz): 1.206, 0.267, 0.238

### CNCOc1ccsn1, C5H8N2OS

Frequencies (harmonic, cm-1): 56, 72, 145, 196, 207, 303, 350, 441, 473, 571, 639, 690, 692, 769, 785, 834, 867, 896, 914, 970, 996, 1042, 1083, 1161, 1207, 1256, 1268, 1347, 1384, 1435, 1457, 1465, 1498, 1501, 1514, 1540, 1572, 3010, 3085, 3087, 3130, 3153, 3239, 3256, 3564
Zero-point energy: 3.665 eV
Entropy at 298.15 K (vibrations below 60 cm^-1 counted as 60): 389.7 J/(mol K)
Rotational constants (GHz): 3.147, 0.853, 0.775

### COC(CS(C)(=O)=O)(OC)[N+](=O)[O-], C5H11NO6S

Frequencies (harmonic, cm-1): 22, 43, 84, 99, 119, 164, 168, 185, 196, 210, 214, 234, 280, 320, 339, 356, 365, 405, 465, 500, 534, 576, 654, 725, 766, 797, 838, 880, 901, 982, 984, 1045, 1091, 1138, 1185, 1189, 1190, 1211, 1231, 1292, 1312, 1340, 1358, 1375, 1387, 1443, 1457, 1463, 1482, 1493, 1503, 1507, 1518, 1524, 1614, 3054, 3058, 3068, 3092, 3143, 3147, 3161, 3170, 3175, 3179, 3200
Zero-point energy: 4.972 eV
Entropy at 298.15 K (vibrations below 60 cm^-1 counted as 60): 502.7 J/(mol K)
Rotational constants (GHz): 1.154, 0.514, 0.494

### NCCNC(=O)[C@H](N)Br, C4H10BrN3O

Frequencies (harmonic, cm-1): 20, 56, 79, 118, 173, 227, 246, 262, 317, 342, 416, 451, 524, 537, 618, 704, 749, 776, 823, 884, 921, 983, 1012, 1099, 1105, 1126, 1196, 1212, 1252, 1294, 1309, 1338, 1392, 1425, 1447, 1506, 1509, 1564, 1631, 1662, 1762, 3015, 3042, 3094, 3133, 3153, 3514, 3534, 3585, 3602, 3654
Zero-point energy: 4.302 eV
Entropy at 298.15 K (vibrations below 60 cm^-1 counted as 60): 434.7 J/(mol K)
Rotational constants (GHz): 1.513, 0.689, 0.523